Reaction energies, calculated (gas phase, 298.15 K, from a machine-learned potential, ±0.7 kcal/mol)

| reaction | ΔH (kcal/mol) | ΔG (kcal/mol) |
| --- | --- | --- |
| CC(C)CNC(=O)C(N)S(C)(=O)=O → CS(=O)(=O)C(N)C(=O)NCC1CC1 + [H][H] | 38.6 | 30.5 |
| CC1CC1 + CNC(=O)C(N)S(C)(=O)=O → CS(=O)(=O)C(N)C(=O)NCC1CC1 + C | -5.0 | -1.9 |
| CS(=O)(=O)C(N)C(=O)NCC1(Cl)CC1 + Cl → CS(=O)(=O)C(N)C(=O)NCC1CC1 + ClCl | 31.0 | 29.9 |
| CS(=O)(=O)C(N)C(=O)O + NCC1CC1 → CS(=O)(=O)C(N)C(=O)NCC1CC1 + O | -11.6 | -9.9 |
| CS(=O)(=O)C(N)C(=O)NCC1CC1Cl + Cl → CS(=O)(=O)C(N)C(=O)NCC1CC1 + ClCl | 28.4 | 27.6 |
| CCCCNC(=O)C(N)S(C)(=O)=O → CS(=O)(=O)C(N)C(=O)NCC1CC1 + [H][H] | 36.1 | 28.6 |
| CC(=O)NCC1CC1 + CS(=O)(=O)CN → CS(=O)(=O)C(N)C(=O)NCC1CC1 + C | -6.3 | -2.2 |
| COC=O + Cc1ncc[nH]1 → COC(=O)c1ncc[nH]1 + C | -7.5 | -4.8 |
| COC(=O)c1ncc([N+](=O)[O-])[nH]1 + O → COC(=O)c1ncc[nH]1 + O[N+](=O)[O-] | 25.9 | 24.6 |
| COC(=O)c1ncc(Cl)[nH]1 + Cl → COC(=O)c1ncc[nH]1 + ClCl | 25.5 | 25.1 |
| COC(=O)c1nc(Cl)c[nH]1 + Cl → COC(=O)c1ncc[nH]1 + ClCl | 27.3 | 26.9 |
| O=C(OCCl)c1ncc[nH]1 + Cl → COC(=O)c1ncc[nH]1 + ClCl | 27.7 | 27.1 |
| COC(=O)c1nc([N+](=O)[O-])c[nH]1 + O → COC(=O)c1ncc[nH]1 + O[N+](=O)[O-] | 26.9 | 25.7 |
| CO + O=C(O)c1ncc[nH]1 → COC(=O)c1ncc[nH]1 + O | -2.9 | -1.9 |